Electron affinities of radicals (computed, isolated molecules, 298.15 K, from a machine-learned potential, ±0.6 kcal/mol):

| radical | anion | electron affinity (kcal/mol) |
| --- | --- | --- |
| [CH2]C(=O)OC(C=C)CC(C=C)C(C)(C)C | C=CC(CC(C=C)C(C)(C)C)OC([CH2-])=O | 43.8 |